## Vibrations, calculated (gas phase, harmonic)

### N#C[C@@](O)(CB(O)O)c1ccc(N)cc1, C9H11BN2O3

Harmonic vibrations (cm^-1): 23, 43, 81, 99, 123, 128, 193, 231, 241, 294, 298, 332, 356, 379, 401, 411, 416, 450, 469, 525, 535, 588, 600, 612, 630, 649, 707, 710, 751, 804, 832, 839, 847, 861, 961, 977, 979, 1033, 1035, 1041, 1078, 1101, 1109, 1153, 1189, 1209, 1252, 1290, 1316, 1332, 1361, 1364, 1400, 1450, 1461, 1469, 1560, 1632, 1657, 1676, 2283, 3035, 3112, 3176, 3178, 3192, 3208, 3573, 3677, 3790, 3810, 3850
Zero-point energy: 126.4 kcal/mol
Entropy at 298.15 K (vibrations below 60 cm^-1 counted as 60): 498.3 J/(mol K)
Rotational constants (GHz): 0.786, 0.450, 0.342

### N#C[C@@](O)(CB(O)O)c1cccs1, C7H8BNO3S

Harmonic vibrations (cm^-1): 23, 49, 83, 112, 122, 143, 209, 243, 294, 312, 357, 375, 401, 453, 455, 512, 533, 572, 605, 620, 648, 701, 707, 719, 768, 802, 852, 857, 871, 923, 951, 1034, 1042, 1068, 1083, 1100, 1106, 1157, 1254, 1262, 1284, 1358, 1390, 1400, 1452, 1461, 1476, 1569, 2284, 3041, 3113, 3220, 3232, 3256, 3792, 3807, 3849
Zero-point energy: 94.9 kcal/mol
Entropy at 298.15 K (vibrations below 60 cm^-1 counted as 60): 469.1 J/(mol K)
Rotational constants (GHz): 0.879, 0.627, 0.465